Reaction enthalpies from bond strengths (calculated, gas phase, 298.15 K, bond dissociation enthalpies in kcal/mol, ±0.5 kcal/mol)

CN=CCP(C)C + methane (C) → CN=C(C)CP(C)C + hydrogen ([H][H]); broken C-H in CN=CCP(C)C 96.6, C-H in methane (C) 104.7; formed C-C in CN=C(C)CP(C)C 87.2, H-H in hydrogen ([H][H]) 104.1; ΔH 201.3 - 191.3 = 10.0 kcal/mol